# Geometry (calculated, gas phase, Å, at the energy minimum)

## C=C[C@H](CC(=O)O)C[C@@H](C=C)OC, C10H16O3

Rotational constants (GHz): 0.864, 0.654, 0.423

29
C10H16O3
H 2.634 -0.740 -3.744
C 0.766 0.062 -0.910
C 2.316 -0.716 -2.712
O 0.773 1.401 -0.422
H -1.890 0.326 2.333
C 1.272 0.011 -2.321
H -2.315 -3.161 1.240
H -0.742 -1.351 -1.416
O 1.033 -0.011 2.245
C 0.131 0.778 2.114
H 2.661 1.913 -1.125
H 1.407 -0.556 -0.269
H 2.876 -1.312 -2.003
H -0.601 -1.494 1.033
C -1.208 0.500 1.495
C -2.620 -1.236 0.442
C -0.671 -0.430 -0.834
C 2.081 1.890 -0.201
H 1.977 2.901 0.186
H -1.550 1.400 0.985
H 1.062 2.102 3.037
C -3.013 -2.455 0.809
H 2.603 1.269 0.533
O 0.201 2.033 2.604
H -3.345 -0.551 0.011
C -1.217 -0.719 0.570
H -1.306 0.311 -1.329
H 0.722 0.612 -3.038
H -4.037 -2.776 0.689

## C=C(C)[C@H]1COC(=O)[C@H]1C1CC1, C10H14O2

Rotational constants (GHz): 1.374, 0.788, 0.658

26
C10H14O2
H -1.419 -1.978 2.308
C 0.096 -0.586 1.706
H 0.232 -2.596 2.456
H 1.060 -1.251 -3.199
H -1.706 -0.782 -0.761
H 1.623 0.801 2.197
H -0.539 -2.464 0.871
O -1.050 2.304 -0.346
H 2.372 0.338 -1.734
H -1.775 0.316 1.338
H -0.273 -0.007 -3.316
C -0.773 0.332 0.896
H 1.818 -0.904 2.867
O -1.979 1.481 -2.206
H -0.618 2.390 1.654
C 1.316 0.515 -1.867
H 0.728 1.886 0.604
C 0.362 -0.471 -1.247
C -0.341 1.788 0.793
C -0.934 -0.033 -0.593
C -0.430 -1.985 1.846
H 1.030 1.557 -1.898
H 0.831 -1.305 -0.743
C 0.533 -0.431 -2.737
C -1.404 1.290 -1.174
C 1.237 -0.204 2.282